# Computed enthalpies of homolysis (isolated molecules, 298.15 K, some bonds left out, machine-learned potential, ±0.7 kcal/mol)

## COC1CSC(OC)(C(=O)OC(OC(F)(F)F)c2ccncn2)S1

bond  radicals formed                                      enthalpy of homolysis (kcal/mol)
C-O   [CH3] + COC1(C(=O)OC(OC(F)(F)F)c2ccncn2)SCC([O])S1   83.3
C-O   C[O] + COC1(C(=O)OC(OC(F)(F)F)c2ccncn2)S[CH]CS1      82.0
C-O   COC1CS[C](C(=O)OC(OC(F)(F)F)c2ccncn2)S1 + C[O]       64.1
C-O   COC1CSC([O])(C(=O)OC(OC(F)(F)F)c2ccncn2)S1 + [CH3]   81.5
C-C   CO[C]1SCC(OC)S1 + O=[C]OC(OC(F)(F)F)c1ccncn1         81.4
C-O   COC1CSC([C]=O)(OC)S1 + [O]C(OC(F)(F)F)c1ccncn1       95.8
C-O   COC1CSC(OC)(C([O])=O)S1 + FC(F)(F)O[CH]c1ccncn1      73.5
C-O   COC1CSC(OC)(C(=O)O[CH]c2ccncn2)S1 + [O]C(F)(F)F      86.1
C-O   COC1CSC(OC)(C(=O)OC([O])c2ccncn2)S1 + F[C](F)F       101.6
C-F   COC1CSC(OC)(C(=O)OC(O[C](F)F)c2ccncn2)S1 + [F]       128.4
C-C   COC1CSC(OC)(C(=O)O[CH]OC(F)(F)F)S1 + [c]1ccncn1      100.2
C-H   [CH2]OC1CSC(OC)(C(=O)OC(OC(F)(F)F)c2ccncn2)S1 + [H]  97.8
C-H   CO[C]1CSC(OC)(C(=O)OC(OC(F)(F)F)c2ccncn2)S1 + [H]    93.4
C-H   COC1[CH]SC(OC)(C(=O)OC(OC(F)(F)F)c2ccncn2)S1 + [H]   93.4
C-H   [CH2]OC1(C(=O)OC(OC(F)(F)F)c2ccncn2)SCC(OC)S1 + [H]  98.6
C-H   COC1CSC(OC)(C(=O)O[C](OC(F)(F)F)c2ccncn2)S1 + [H]    94.2
C-H   COC1CSC(OC)(C(=O)OC(OC(F)(F)F)c2[c]cncn2)S1 + [H]    116.4
C-H   COC1CSC(OC)(C(=O)OC(OC(F)(F)F)c2c[c]ncn2)S1 + [H]    107.4
C-H   COC1CSC(OC)(C(=O)OC(OC(F)(F)F)c2ccn[c]n2)S1 + [H]    109.6

## COC1Cc2c(cccc2S(C)(=O)=O)N1

bond  radicals formed                        enthalpy of homolysis (kcal/mol)
C-O   [CH3] + CS(=O)(=O)c1cccc2c1CC([O])N2   84.1
C-O   C[O] + CS(=O)(=O)c1cccc2c1C[CH]N2      83.3
C-S   COC1Cc2[c]cccc2N1 + C[S](=O)=O         84.2
C-S   COC1Cc2c(cccc2[S](=O)=O)N1 + [CH3]     71.7
C-H   [CH2]OC1Cc2c(cccc2S(C)(=O)=O)N1 + [H]  95.5
C-H   CO[C]1Cc2c(cccc2S(C)(=O)=O)N1 + [H]    93.6
C-H   COC1[CH]c2c(cccc2S(C)(=O)=O)N1 + [H]   85.8
C-H   COC1Cc2c([c]ccc2S(C)(=O)=O)N1 + [H]    113.9
C-H   COC1Cc2c(c[c]cc2S(C)(=O)=O)N1 + [H]    113.0
C-H   COC1Cc2c(S(C)(=O)=O)[c]ccc2N1 + [H]    115.3
C-H   [CH2]S(=O)(=O)c1cccc2c1CC(OC)N2 + [H]  104.3
N-H   COC1Cc2c(cccc2S(C)(=O)=O)[N]1 + [H]    88.0

## COC1Cc2nnncc2N(B(O)O)C(C)(Sc2nnsn2)C1Br

bond  radicals formed                                    enthalpy of homolysis (kcal/mol)
C-O   [CH3] + CC1(Sc2nnsn2)C(Br)C([O])Cc2nnncc2N1B(O)O   86.6
C-O   C[O] + CC1(Sc2nnsn2)C(Br)[CH]Cc2nnncc2N1B(O)O      83.9
B-N   COC1Cc2nnncc2[N]C(C)(Sc2nnsn2)C1Br + O[B]O         114.5
B-O   COC1Cc2nnncc2N([B]O)C(C)(Sc2nnsn2)C1Br + [OH]      145.6
C-C   COC1Cc2nnncc2N(B(O)O)[C](Sc2nnsn2)C1Br + [CH3]     77.4
C-S   COC1Cc2nnncc2N(B(O)O)[C](C)C1Br + [S]c1nnsn1       62.7
C-S   COC1Cc2nnncc2N(B(O)O)C(C)([S])C1Br + [c]1nnsn1     92.0
C-Br  COC1[CH]C(C)(Sc2nnsn2)N(B(O)O)c2cnnnc2C1 + [Br]    67.9
C-H   [CH2]OC1Cc2nnncc2N(B(O)O)C(C)(Sc2nnsn2)C1Br + [H]  98.9
C-H   COC1[CH]c2nnncc2N(B(O)O)C(C)(Sc2nnsn2)C1Br + [H]   97.0
C-H   COC1Cc2nnn[c]c2N(B(O)O)C(C)(Sc2nnsn2)C1Br + [H]    110.0
O-H   COC1Cc2nnncc2N(B([O])O)C(C)(Sc2nnsn2)C1Br + [H]    117.6
C-H   [CH2]C1(Sc2nnsn2)C(Br)C(OC)Cc2nnncc2N1B(O)O + [H]  102.2
C-H   COC1Cc2nnncc2N(B(O)O)C(C)(Sc2nnsn2)[C]1Br + [H]    97.5

## COC1NC(C)(C#N)CO1

bond  radicals formed              enthalpy of homolysis (kcal/mol)
C-O   [CH3] + CC1(C#N)COC([O])N1   85.5
C-O   C[O] + CC1(C#N)CO[CH]N1      91.2
C-C   COC1N[C](C#N)CO1 + [CH3]     75.3
C-C   COC1N[C](C)CO1 + [C]#N       111.3
C-H   [CH2]OC1NC(C)(C#N)CO1 + [H]  97.9
C-H   CO[C]1NC(C)(C#N)CO1 + [H]    96.7
N-H   COC1[N]C(C)(C#N)CO1 + [H]    100.3
C-H   [CH2]C1(C#N)COC(OC)N1 + [H]  103.2
C-H   COC1NC(C)(C#N)[CH]O1 + [H]   96.8